Bonds broken and formed (calculated, isolated molecules, 298.15 K, bond dissociation enthalpies in kJ/mol, from a machine-learned potential, ±2 kJ/mol):

N#Cc1ccc(Cc2ccccc2)cn1 + CCl → C + N#Cc1ccc(Cc2cccc(Cl)c2)cn1; broken H-C in N#Cc1ccc(Cc2ccccc2)cn1 471.6, C-Cl in CCl 349.7; formed H-C in C 438.0, C-Cl in N#Cc1ccc(Cc2cccc(Cl)c2)cn1 404.7; ΔH 821.3 - 842.7 = -21.4 kJ/mol

Cc1cccc(CCCO)c1 + C → CCCc1cccc(C)c1 + CO; broken C-C in Cc1cccc(CCCO)c1 365.8, C-H in C 438.0; formed C-C in CCCc1cccc(C)c1 376.5, C-H in CO 401.6; ΔH 803.8 - 778.1 = 25.7 kJ/mol

N#CC(N)CF + F → N#CC(N)F + CF; broken C-C in N#CC(N)CF 312.9, F-H in F 570.3; formed C-F in N#CC(N)F 413.9, C-H in CF 422.7; ΔH 883.2 - 836.6 = 46.6 kJ/mol

O=CC=CCC=O + OO → O=CCC=CO + O=CO; broken C-C in O=CC=CCC=O 408.0, O-O in OO 209.5; formed C-O in O=CCC=CO 467.2, C-O in O=CO 456.8; ΔH 617.5 - 924.0 = -306.5 kJ/mol

CN=C(Cl)C[N+](=O)[O-] + CCl → C + CN=C(Cl)C(Cl)[N+](=O)[O-]; broken H-C in CN=C(Cl)C[N+](=O)[O-] 399.0, C-Cl in CCl 349.7; formed H-C in C 438.0, C-Cl in CN=C(Cl)C(Cl)[N+](=O)[O-] 296.8; ΔH 748.7 - 734.8 = 13.9 kJ/mol

OB(O)c1ncsn1 + CCl → Cc1nc(B(O)O)ns1 + Cl; broken C-H in OB(O)c1ncsn1 468.6, C-Cl in CCl 349.7; formed C-C in Cc1nc(B(O)O)ns1 414.6, H-Cl in Cl 431.1; ΔH 818.3 - 845.7 = -27.4 kJ/mol